Conformers (calculated, isolated molecules, atoms numbered as in the SMILES, hydrogens last, ±0.4 kJ/mol)

**N[C@H](S)CO**

| conformer | shape | relative energy (kJ/mol) |
| --- | --- | --- |
| 1 | H6-N1-C2-S3 -65°; N1-C2-S3-H9 -70°; N1-C2-C4-O5 -56°; C2-C4-O5-H12 42°; hydrogen bond O5-H···N1 2.24 Å | 0.0 |
| 2 | H6-N1-C2-S3 52°; N1-C2-S3-H9 178°; N1-C2-C4-O5 -61°; C2-C4-O5-H12 45° | 1.9 |
| 3 | H6-N1-C2-S3 -75°; N1-C2-S3-H9 69°; N1-C2-C4-O5 -55°; C2-C4-O5-H12 42°; hydrogen bond O5-H···N1 2.22 Å | 2.2 |
| 4 | H6-N1-C2-S3 -161°; N1-C2-S3-H9 -73°; N1-C2-C4-O5 57°; C2-C4-O5-H12 -46°; hydrogen bond O5-H···N1 2.26 Å | 4.6 |
| 5 | H6-N1-C2-S3 -48°; N1-C2-S3-H9 -73°; N1-C2-C4-O5 62°; C2-C4-O5-H12 -175° | 6.2 |

12
N[C@H](S)CO conformer 1, 0.0 kJ/mol
N 0.528 0.997 -0.806
C 0.581 -0.186 0.027
S 0.887 -1.772 -0.833
C -0.700 -0.250 0.843
O -0.872 0.930 1.593
H 1.423 1.175 -1.239
H -0.141 0.868 -1.555
H 1.426 -0.086 0.707
H -0.306 -1.828 -1.440
H -1.544 -0.413 0.160
H -0.661 -1.085 1.537
H -0.621 1.651 1.006

12
N[C@H](S)CO conformer 2, 1.9 kJ/mol
N 0.646 1.276 -0.316
C -0.249 0.146 -0.423
S -1.988 0.667 -0.150
C 0.180 -0.899 0.590
O 1.497 -1.329 0.325
H 0.488 1.777 0.550
H 0.516 1.927 -1.077
H -0.161 -0.263 -1.427
H -2.558 -0.527 -0.357
H -0.465 -1.773 0.533
H 0.087 -0.472 1.595
H 2.005 -0.529 0.157

12
N[C@H](S)CO conformer 3, 2.2 kJ/mol
N 1.180 -0.580 0.105
C -0.226 -0.277 0.270
S -1.395 -1.447 -0.523
C -0.495 1.095 -0.332
O 0.354 2.056 0.248
H 1.462 -1.351 0.694
H 1.368 -0.849 -0.853
H -0.445 -0.242 1.335
H -1.146 -2.471 0.300
H -1.521 1.397 -0.139
H -0.351 1.040 -1.419
H 1.217 1.631 0.314

12
N[C@H](S)CO conformer 4, 4.6 kJ/mol
N 0.319 1.358 0.068
C -0.375 0.163 0.547
S 0.574 -0.634 1.864
C -0.575 -0.755 -0.652
O 0.656 -1.063 -1.264
H -0.325 1.967 -0.422
H 0.709 1.875 0.844
H -1.347 0.372 1.005
H 1.519 -1.119 1.049
H -1.244 -0.252 -1.360
H -1.035 -1.691 -0.344
H 1.122 -0.221 -1.335

**N[C@H](S)Cc1cccs1**

| conformer | shape | relative energy (kJ/mol) |
| --- | --- | --- |
| 1 | H10-N1-C2-S3 -50°; N1-C2-S3-H13 -67°; N1-C2-C4-C5 60°; C2-C4-C5-C6 -85° | 0.0 |
| 2 | H10-N1-C2-S3 -58°; N1-C2-S3-H13 -177°; N1-C2-C4-C5 -175°; C2-C4-C5-C6 -104° | 2.2 |
| 3 | H10-N1-C2-S3 -60°; N1-C2-S3-H13 74°; N1-C2-C4-C5 61°; C2-C4-C5-C6 -83° | 4.6 |
| 4 | H10-N1-C2-S3 -53°; N1-C2-S3-H13 168°; N1-C2-C4-C5 54°; C2-C4-C5-C6 -94° | 5.7 |
| 5 | H10-N1-C2-S3 58°; N1-C2-S3-H13 50°; N1-C2-C4-C5 -60°; C2-C4-C5-C6 100° | 6.5 |

18
N[C@H](S)Cc1cccs1 conformer 1, 0.0 kJ/mol
N -0.978 0.239 -2.009
C -1.348 -0.878 -1.175
S -2.782 -0.596 -0.055
C -0.116 -1.409 -0.433
C 0.551 -0.402 0.450
C 1.483 0.538 0.096
C 1.903 1.350 1.185
C 1.286 1.009 2.354
S 0.195 -0.290 2.131
H -1.793 0.605 -2.482
H -0.605 0.987 -1.436
H -1.716 -1.677 -1.818
H -2.184 0.317 0.720
H 0.601 -1.722 -1.193
H -0.406 -2.287 0.141
H 1.862 0.628 -0.912
H 2.632 2.141 1.106
H 1.416 1.447 3.329

18
N[C@H](S)Cc1cccs1 conformer 2, 2.2 kJ/mol
N 1.512 -0.720 2.632
C 1.067 -0.041 1.439
S 0.228 1.536 1.885
C 0.155 -0.972 0.643
C -0.274 -0.419 -0.676
C -1.487 0.108 -1.022
C -1.528 0.590 -2.360
C -0.339 0.422 -3.008
S 0.826 -0.323 -1.998
H 2.145 -0.137 3.164
H 0.724 -0.933 3.231
H 1.942 0.211 0.842
H -0.131 1.900 0.647
H 0.699 -1.910 0.512
H -0.734 -1.184 1.240
H -2.319 0.149 -0.334
H -2.397 1.036 -2.817
H -0.089 0.687 -4.021

18
N[C@H](S)Cc1cccs1 conformer 3, 4.6 kJ/mol
N -1.828 1.060 0.442
C -1.218 1.117 -0.861
S -1.647 -0.273 -2.005
C 0.307 1.179 -0.728
C 0.909 -0.015 -0.053
C 1.027 -0.251 1.292
C 1.620 -1.509 1.588
C 1.947 -2.206 0.460
S 1.534 -1.339 -0.955
H -2.836 1.066 0.363
H -1.572 0.193 0.902
H -1.548 2.028 -1.356
H -2.890 0.158 -2.251
H 0.533 2.064 -0.133
H 0.742 1.315 -1.717
H 0.709 0.464 2.037
H 1.801 -1.874 2.587
H 2.409 -3.175 0.387

18
N[C@H](S)Cc1cccs1 conformer 4, 5.7 kJ/mol
N -1.707 1.001 -0.905
C -1.854 0.332 0.359
S -1.563 1.504 1.758
C -0.933 -0.890 0.415
C 0.504 -0.600 0.118
C 1.129 -0.696 -1.099
C 2.506 -0.349 -1.051
C 2.906 -0.000 0.207
S 1.614 -0.076 1.324
H -2.288 1.826 -0.953
H -0.744 1.277 -1.053
H -2.883 -0.007 0.454
H -2.018 0.713 2.739
H -1.293 -1.594 -0.337
H -1.037 -1.366 1.390
H 0.611 -1.016 -1.991
H 3.166 -0.363 -1.904
H 3.886 0.306 0.532

**NC[C@H](N)C(N)=O**

| conformer | shape | relative energy (kJ/mol) |
| --- | --- | --- |
| 1 | H8-N1-C2-C3 80°; N1-C2-C3-N4 61°; C2-C3-N4-H13 -39°; C2-C3-C5-N6 153°; C3-C5-N6-H15 -11° | 0.0 |
| 2 | H8-N1-C2-C3 -171°; N1-C2-C3-N4 -163°; C2-C3-N4-H13 -54°; C2-C3-C5-N6 -47°; C3-C5-N6-H15 11°; hydrogen bond N6-H···N1 2.05 Å | 9.2 |
| 3 | H8-N1-C2-C3 -67°; N1-C2-C3-N4 -163°; C2-C3-N4-H13 -48°; C2-C3-C5-N6 154°; C3-C5-N6-H15 -6°; hydrogen bond N1-H···O7 2.19 Å | 9.8 |
| 4 | H8-N1-C2-C3 -50°; N1-C2-C3-N4 -175°; C2-C3-N4-H13 45°; C2-C3-C5-N6 101°; C3-C5-N6-H15 -1° | 11.1 |
| 5 | H8-N1-C2-C3 64°; N1-C2-C3-N4 -167°; C2-C3-N4-H13 -46°; C2-C3-C5-N6 149°; C3-C5-N6-H15 -4°; hydrogen bond N1-H···O7 2.20 Å | 12.1 |

16
NC[C@H](N)C(N)=O conformer 1, 0.0 kJ/mol
N -0.230 -1.306 -1.340
C -0.713 -1.225 0.038
C -0.386 0.158 0.590
N -1.008 1.255 -0.146
C 1.134 0.337 0.628
N 1.549 1.616 0.526
O 1.887 -0.611 0.777
H 0.767 -1.483 -1.326
H -0.660 -2.081 -1.824
H -1.797 -1.342 0.034
H -0.286 -1.984 0.696
H -0.714 0.213 1.630
H -0.966 1.020 -1.133
H -1.987 1.321 0.098
H 0.874 2.312 0.263
H 2.534 1.799 0.490

16
NC[C@H](N)C(N)=O conformer 2, 9.2 kJ/mol
N -0.615 -0.916 1.585
C -0.174 0.390 1.086
C 0.696 0.250 -0.162
N 1.421 1.491 -0.372
C -0.089 -0.186 -1.410
N -0.929 -1.229 -1.232
O 0.086 0.359 -2.486
H -1.298 -0.795 2.320
H 0.168 -1.406 1.998
H 0.405 0.957 1.818
H -1.063 0.975 0.840
H 1.430 -0.541 0.030
H 0.755 2.256 -0.400
H 1.814 1.468 -1.306
H -1.121 -1.551 -0.294
H -1.485 -1.522 -2.015

16
NC[C@H](N)C(N)=O conformer 3, 9.8 kJ/mol
N 1.830 1.282 -0.423
C 1.347 0.022 0.125
C -0.136 0.117 0.473
N -0.618 -0.934 1.370
C -0.992 0.155 -0.793
N -2.251 -0.302 -0.634
O -0.567 0.590 -1.852
H 1.384 1.434 -1.319
H 2.828 1.237 -0.577
H 1.887 -0.179 1.051
H 1.493 -0.841 -0.538
H -0.295 1.077 0.969
H -0.309 -1.841 1.038
H -0.217 -0.811 2.289
H -2.513 -0.712 0.244
H -2.871 -0.295 -1.422

16
NC[C@H](N)C(N)=O conformer 4, 11.1 kJ/mol
N 1.136 -0.183 1.969
C 0.611 -0.843 0.790
C -0.573 -0.150 0.090
N -1.043 -1.006 -0.996
C -0.094 1.195 -0.435
N 0.181 1.229 -1.757
O 0.069 2.145 0.314
H 1.312 0.793 1.761
H 0.439 -0.186 2.702
H 1.414 -0.964 0.059
H 0.288 -1.848 1.072
H -1.334 0.070 0.844
H -1.106 -1.965 -0.680
H -1.970 -0.732 -1.294
H 0.077 0.388 -2.296
H 0.594 2.057 -2.143

**NC[C@H](N)CO**

| conformer | shape | relative energy (kJ/mol) |
| --- | --- | --- |
| 1 | H7-N1-C2-C3 -70°; N1-C2-C3-N4 59°; C2-C3-N4-H12 -96°; C2-C3-C5-O6 71°; C3-C5-O6-H16 -49°; hydrogen bond O6-H···N1 2.00 Å | 0.0 |
| 2 | H7-N1-C2-C3 -76°; N1-C2-C3-N4 -59°; C2-C3-N4-H12 161°; C2-C3-C5-O6 65°; C3-C5-O6-H16 40°; hydrogen bond O6-H···N4 2.19 Å | 0.6 |
| 3 | H7-N1-C2-C3 -170°; N1-C2-C3-N4 -178°; C2-C3-N4-H12 178°; C2-C3-C5-O6 -71°; C3-C5-O6-H16 48°; hydrogen bond O6-H···N1 2.00 Å | 6.2 |
| 4 | H7-N1-C2-C3 -175°; N1-C2-C3-N4 47°; C2-C3-N4-H12 -14°; C2-C3-C5-O6 72°; C3-C5-O6-H16 53°; hydrogen bond N4-H···N1 2.27 Å; hydrogen bond O6-H···N4 2.27 Å | 6.5 |

16
NC[C@H](N)CO conformer 1, 0.0 kJ/mol
N 1.212 0.728 -1.024
C 0.109 1.244 -0.202
C -0.483 0.118 0.639
N 0.569 -0.447 1.490
C -1.157 -0.940 -0.233
O -0.217 -1.704 -0.963
H 1.991 0.510 -0.414
H 1.534 1.438 -1.666
H -0.658 1.636 -0.871
H 0.425 2.050 0.466
H -1.247 0.565 1.280
H 0.948 -1.264 1.024
H 0.176 -0.777 2.360
H -1.706 -1.641 0.396
H -1.876 -0.455 -0.904
H 0.380 -1.060 -1.376

16
NC[C@H](N)CO conformer 2, 0.6 kJ/mol
N 1.605 1.127 -0.875
C 0.818 -0.098 -0.741
C -0.493 0.202 -0.032
N -0.189 0.754 1.286
C -1.315 -1.063 0.172
O -0.658 -1.956 1.045
H 1.227 1.713 -1.608
H 2.558 0.913 -1.134
H 1.384 -0.803 -0.134
H 0.597 -0.585 -1.697
H -1.075 0.893 -0.658
H -0.984 1.251 1.664
H 0.573 1.415 1.190
H -2.301 -0.791 0.567
H -1.465 -1.580 -0.776
H -0.281 -1.391 1.731

16
NC[C@H](N)CO conformer 3, 6.2 kJ/mol
N 1.876 -0.221 -0.288
C 0.570 -0.881 -0.376
C -0.484 -0.109 0.405
N -1.739 -0.846 0.304
C -0.703 1.284 -0.173
O 0.387 2.151 0.053
H 2.528 -0.639 -0.937
H 2.268 -0.340 0.637
H 0.592 -1.919 -0.022
H 0.265 -0.904 -1.423
H -0.131 0.014 1.439
H -2.463 -0.386 0.839
H -1.640 -1.778 0.684
H -0.927 1.184 -1.241
H -1.573 1.739 0.304
H 1.174 1.652 -0.204

16
NC[C@H](N)CO conformer 4, 6.5 kJ/mol
N -1.333 -1.015 -0.630
C -0.190 -0.313 -1.209
C 0.756 0.174 -0.112
N 1.035 -0.878 0.871
C 0.208 1.387 0.636
O -0.869 1.029 1.483
H -1.916 -1.406 -1.357
H -1.894 -0.375 -0.083
H -0.468 0.544 -1.835
H 0.345 -1.022 -1.843
H 1.686 0.487 -0.592
H 0.363 -1.626 0.745
H 1.959 -1.263 0.750
H -0.172 2.133 -0.062
H 1.016 1.839 1.218
H -0.526 0.305 2.020

**NC[C@H](N)COC(F)(F)F**

| conformer | shape | relative energy (kJ/mol) |
| --- | --- | --- |
| 1 | H11-N1-C2-C3 -77°; N1-C2-C3-N4 -63°; C2-C3-N4-H16 162°; C2-C3-C5-O6 -68°; C3-C5-O6-C7 180° | 0.0 |
| 2 | H11-N1-C2-C3 161°; N1-C2-C3-N4 55°; C2-C3-N4-H16 172°; C2-C3-C5-O6 -179°; C3-C5-O6-C7 -176° | 0.6 |
| 3 | H11-N1-C2-C3 -162°; N1-C2-C3-N4 -54°; C2-C3-N4-H16 71°; C2-C3-C5-O6 -176°; C3-C5-O6-C7 -177° | 1.0 |
| 4 | H11-N1-C2-C3 -69°; N1-C2-C3-N4 -60°; C2-C3-N4-H16 175°; C2-C3-C5-O6 -178°; C3-C5-O6-C7 -175° | 2.1 |
| 5 | H11-N1-C2-C3 77°; N1-C2-C3-N4 -173°; C2-C3-N4-H16 -64°; C2-C3-C5-O6 65°; C3-C5-O6-C7 -180° | 2.6 |

19
NC[C@H](N)COC(F)(F)F conformer 1, 0.0 kJ/mol
N 1.610 -2.189 0.557
C 0.820 -1.234 -0.222
C -0.022 -0.385 0.717
N -0.957 -1.254 1.417
C -0.840 0.631 -0.050
O 0.076 1.584 -0.624
C -0.495 2.555 -1.340
F -1.334 3.306 -0.615
F -1.204 2.086 -2.374
F 0.456 3.341 -1.814
H 2.401 -1.723 0.981
H 1.986 -2.909 -0.043
H 0.139 -1.801 -0.860
H 1.420 -0.580 -0.859
H 0.656 0.159 1.389
H -1.328 -0.801 2.241
H -0.450 -2.076 1.723
H -1.528 1.151 0.616
H -1.406 0.139 -0.840

19
NC[C@H](N)COC(F)(F)F conformer 2, 0.6 kJ/mol
N -1.966 -0.175 1.477
C -1.275 -1.276 0.805
C 0.133 -0.846 0.411
N 0.827 -0.350 1.593
C 0.069 0.157 -0.726
O 1.429 0.490 -1.066
C 1.567 1.434 -1.999
F 1.021 2.602 -1.638
F 2.857 1.631 -2.209
F 1.001 1.095 -3.164
H -2.965 -0.324 1.464
H -1.694 -0.149 2.451
H -1.837 -1.539 -0.092
H -1.196 -2.173 1.423
H 0.674 -1.726 0.057
H 1.799 -0.179 1.371
H 0.435 0.546 1.856
H -0.418 -0.272 -1.602
H -0.461 1.055 -0.411

19
NC[C@H](N)COC(F)(F)F conformer 3, 1.0 kJ/mol
N 0.501 2.864 0.608
C 0.980 1.553 0.175
C -0.204 0.626 -0.056
N -1.027 0.592 1.148
C 0.299 -0.765 -0.346
O -0.855 -1.575 -0.647
C -0.601 -2.865 -0.880
F 0.211 -3.047 -1.929
F -0.020 -3.475 0.159
F -1.745 -3.476 -1.132
H 1.222 3.560 0.486
H 0.293 2.838 1.597
H 1.657 1.085 0.899
H 1.523 1.677 -0.762
H -0.755 0.984 -0.933
H -1.507 1.478 1.242
H -1.746 -0.112 1.044
H 0.803 -1.175 0.529
H 0.970 -0.768 -1.204

19
NC[C@H](N)COC(F)(F)F conformer 4, 2.1 kJ/mol
N -2.115 -2.139 -0.779
C -0.771 -1.698 -0.444
C -0.657 -0.225 -0.058
N -1.108 0.592 -1.175
C 0.756 0.079 0.399
O 0.786 1.464 0.789
C 1.990 1.941 1.116
F 1.856 3.205 1.473
F 2.551 1.274 2.131
F 2.859 1.884 0.098
H -2.692 -2.145 0.052
H -2.529 -1.460 -1.406
H -0.126 -1.877 -1.309
H -0.390 -2.324 0.365
H -1.331 -0.029 0.780
H -1.116 1.570 -0.917
H -0.466 0.501 -1.954
H 1.038 -0.536 1.254
H 1.467 -0.079 -0.414

**NC[C@H](N)C[N+](=O)[O-]**

| conformer | shape | relative energy (kJ/mol) |
| --- | --- | --- |
| 1 | H9-N1-C2-C3 87°; N1-C2-C3-N4 60°; C2-C3-N4-H14 77°; C2-C3-C5-N6 -52°; C3-C5-N6-O7 99° | 0.0 |
| 2 | H9-N1-C2-C3 72°; N1-C2-C3-N4 -175°; C2-C3-N4-H14 70°; C2-C3-C5-N6 -165°; C3-C5-N6-O7 -78°; hydrogen bond N4-H···O7 2.29 Å | 5.9 |

17
NC[C@H](N)C[N+](=O)[O-] conformer 1, 0.0 kJ/mol
N 0.029 0.429 -1.769
C -0.805 0.666 -0.592
C 0.029 0.499 0.679
N 1.160 1.413 0.759
C 0.633 -0.900 0.787
N -0.427 -1.931 0.615
O -0.539 -2.452 -0.488
O -1.151 -2.156 1.571
H 0.040 -0.558 -1.992
H -0.349 0.905 -2.575
H -1.159 1.697 -0.617
H -1.688 0.021 -0.551
H -0.614 0.656 1.546
H 0.844 2.336 1.023
H 1.566 1.489 -0.168
H 1.069 -1.047 1.769
H 1.363 -1.066 0.001

17
NC[C@H](N)C[N+](=O)[O-] conformer 2, 5.9 kJ/mol
N 1.642 -1.484 -0.359
C 1.429 -0.212 0.321
C 0.111 0.416 -0.114
N -0.007 1.727 0.505
C -1.037 -0.472 0.337
N -2.286 -0.072 -0.371
O -2.869 0.925 0.040
O -2.627 -0.729 -1.341
H 1.866 -1.337 -1.333
H 2.420 -1.981 0.050
H 1.389 -0.388 1.396
H 2.221 0.525 0.148
H 0.093 0.442 -1.213
H 0.653 2.374 0.094
H -0.934 2.108 0.367
H -0.843 -1.506 0.075
H -1.222 -0.335 1.400